**Calculated vibrations (gas phase, harmonic)**

**CC(=O)C/C(O)=C/c1ccc(C#N)cc1, C12H11NO2**

Frequencies (harmonic, cm-1): 23, 31, 52, 77, 95, 148, 159, 173, 241, 263, 305, 328, 353, 409, 448, 465, 496, 545, 547, 560, 581, 653, 681, 697, 740, 759, 806, 832, 853, 857, 870, 912, 942, 976, 997, 1007, 1040, 1052, 1136, 1180, 1192, 1200, 1228, 1233, 1239, 1317, 1342, 1347, 1401, 1412, 1425, 1451, 1463, 1470, 1483, 1547, 1599, 1656, 1732, 1759, 2276, 3023, 3042, 3112, 3129, 3169, 3178, 3182, 3203, 3208, 3250, 3600
Zero-point energy: 127.5 kcal/mol
Entropy at 298.15 K (vibrations below 60 cm^-1 counted as 60): 497.7 J/(mol K)
Rotational constants (GHz): 2.218, 0.215, 0.202

**NC(=O)c1ccc2ccc(C3CC3)cc2n1, C13H12N2O**

Frequencies (harmonic, cm-1): 44, 56, 96, 111, 120, 195, 214, 250, 280, 281, 346, 370, 389, 433, 487, 488, 546, 565, 589, 633, 646, 675, 678, 722, 766, 789, 797, 802, 833, 834, 878, 891, 904, 937, 968, 980, 980, 1005, 1051, 1057, 1076, 1098, 1122, 1133, 1168, 1179, 1196, 1206, 1228, 1243, 1283, 1325, 1373, 1380, 1400, 1427, 1473, 1477, 1489, 1519, 1551, 1596, 1610, 1642, 1674, 1764, 3147, 3150, 3174, 3175, 3183, 3189, 3192, 3230, 3233, 3246, 3599, 3749
Zero-point energy: 140.9 kcal/mol
Entropy at 298.15 K (vibrations below 60 cm^-1 counted as 60): 477.5 J/(mol K)
Rotational constants (GHz): 1.498, 0.260, 0.225

**C=Cc1nnc(OC(=O)c2cccc(/C=N\O)c2)c2cn(C)nc12, C16H13N5O3**

Frequencies (harmonic, cm-1): 12, 24, 32, 36, 65, 69, 77, 111, 138, 149, 164, 176, 180, 196, 211, 255, 279, 292, 329, 351, 395, 402, 428, 439, 456, 474, 490, 534, 555, 559, 569, 603, 614, 646, 658, 676, 700, 719, 760, 770, 788, 792, 809, 826, 833, 854, 906, 912, 950, 959, 962, 966, 1014, 1015, 1021, 1029, 1032, 1072, 1075, 1096, 1117, 1141, 1157, 1177, 1193, 1210, 1249, 1305, 1314, 1326, 1333, 1348, 1365, 1386, 1394, 1403, 1423, 1445, 1460, 1464, 1478, 1488, 1513, 1526, 1546, 1573, 1630, 1649, 1650, 1675, 1693, 1791, 3073, 3160, 3162, 3168, 3174, 3187, 3196, 3205, 3214, 3262, 3267, 3284, 3840
Zero-point energy: 173.1 kcal/mol
Entropy at 298.15 K (vibrations below 60 cm^-1 counted as 60): 629.2 J/(mol K)
Rotational constants (GHz): 0.564, 0.099, 0.090

**C1C[C@H]2C[C@H]3CNC[C@H]3[C@H]2C1, C10H17N**

Frequencies (harmonic, cm-1): 71, 126, 161, 242, 276, 326, 401, 422, 498, 571, 594, 638, 642, 758, 790, 823, 840, 874, 883, 904, 921, 934, 955, 975, 1007, 1014, 1025, 1040, 1049, 1078, 1083, 1095, 1139, 1154, 1164, 1195, 1205, 1230, 1240, 1247, 1269, 1279, 1287, 1299, 1307, 1311, 1317, 1340, 1344, 1356, 1369, 1374, 1384, 1400, 1442, 1491, 1495, 1508, 1512, 1520, 1528, 2957, 2960, 3029, 3035, 3040, 3046, 3050, 3051, 3063, 3078, 3080, 3088, 3091, 3095, 3098, 3108, 3538
Zero-point energy: 163.2 kcal/mol
Entropy at 298.15 K (vibrations below 60 cm^-1 counted as 60): 386.2 J/(mol K)
Rotational constants (GHz): 2.136, 0.939, 0.807

**C1C[C@H]2C[C@H]3CNC[C@@H]3[C@H]2C1, C10H17N**

Frequencies (harmonic, cm-1): 85, 118, 155, 231, 256, 283, 384, 443, 457, 534, 572, 589, 607, 712, 748, 797, 850, 864, 888, 915, 922, 939, 955, 974, 983, 1013, 1035, 1050, 1068, 1074, 1097, 1123, 1146, 1152, 1165, 1189, 1196, 1203, 1225, 1253, 1268, 1286, 1292, 1300, 1306, 1325, 1331, 1340, 1347, 1355, 1362, 1371, 1410, 1419, 1444, 1491, 1494, 1502, 1512, 1522, 1530, 2974, 2990, 3004, 3020, 3024, 3036, 3036, 3040, 3054, 3071, 3082, 3084, 3087, 3090, 3098, 3103, 3577
Zero-point energy: 162.7 kcal/mol
Entropy at 298.15 K (vibrations below 60 cm^-1 counted as 60): 390.0 J/(mol K)
Rotational constants (GHz): 2.294, 0.844, 0.702